**Bond dissociation enthalpy by substituent, calculated (gas phase, 298.15 K, machine-learned potential, ±0.02 eV)**

substituent,molecule,product,bond dissociation enthalpy (eV)
vinyl,C=CCC(O)CC(C)=O,C=C[CH]C(O)CC(C)=O + [H],3.747
phenyl,CC(=O)CC(O)Cc1ccccc1,CC(=O)CC(O)[CH]c1ccccc1 + [H],3.900
amino,CC(=O)CC(O)CN,CC(=O)CC(O)[CH]N + [H],3.985
acetyl,CC(=O)CC(O)CC(C)=O,CC(=O)[CH]C(O)CC(C)=O + [H],4.034
acetamido,CC(=O)CC(O)CNC(C)=O,CC(=O)CC(O)[CH]NC(C)=O + [H],4.060
methylthio,CSCC(O)CC(C)=O,CS[CH]C(O)CC(C)=O + [H],4.089
cyano,CC(=O)CC(O)CC#N,CC(=O)CC(O)[CH]C#N + [H],4.090
mercapto,CC(=O)CC(O)CS,CC(=O)CC(O)[CH]S + [H],4.098
carboxy,CC(=O)CC(O)CC(=O)O,CC(=O)CC(O)[CH]C(=O)O + [H],4.132
hydroxy,CC(=O)CC(O)CO,CC(=O)CC(O)[CH]O + [H],4.135
methoxy,COCC(O)CC(C)=O,CO[CH]C(O)CC(C)=O + [H],4.183
carbamoyl,CC(=O)CC(O)CC(N)=O,CC(=O)CC(O)[CH]C(N)=O + [H],4.227
chloro,CC(=O)CC(O)CCl,CC(=O)CC(O)[CH]Cl + [H],4.295
tert-butyl,CC(=O)CC(O)CC(C)(C)C,CC(=O)CC(O)[CH]C(C)(C)C + [H],4.312
benzyl,CC(=O)CC(O)CCc1ccccc1,CC(=O)CC(O)[CH]Cc1ccccc1 + [H],4.330
methyl,CCC(O)CC(C)=O,C[CH]C(O)CC(C)=O + [H],4.337
bromo,CC(=O)CC(O)CBr,CC(=O)CC(O)[CH]Br + [H],4.340
isopropyl,CC(=O)CC(O)CC(C)C,CC(=O)CC(O)[CH]C(C)C + [H],4.348
acetoxy,CC(=O)CC(O)COC(C)=O,CC(=O)CC(O)[CH]OC(C)=O + [H],4.364
aminomethyl,CC(=O)CC(O)CCN,CC(=O)CC(O)[CH]CN + [H],4.399